# Reaction enthalpies from bond strengths, calculated (gas phase, 298.15 K, bond dissociation enthalpies in kJ/mol, machine-learned potential, ±1.9 kJ/mol)

CP(C)CC=O + BrBr -> O=CBr + CP(C)CBr
Broken: C-C in CP(C)CC=O 331.2, Br-Br in BrBr 192.5
Formed: C-Br in O=CBr 283.1, C-Br in CP(C)CBr 279.1
ΔH = 523.7 - 562.2 = -38.5 kJ/mol